# Electron affinities of radicals, computed (gas phase, 298.15 K, ±0.019 eV)

| radical | anion | electron affinity (eV) |
| --- | --- | --- |
| [O]CCPCCO | [O-]CCPCCO | 2.903 |